# Bonds broken and formed (computed, gas phase, 298.15 K, bond dissociation enthalpies in kJ/mol, from a machine-learned potential, ±3 kJ/mol)

O=C(NC1CCCNC1)NC1CCCc2scnc21 + CCl → C + O=C(NC1CCC(Cl)NC1)NC1CCCc2scnc21; broken H-C in O=C(NC1CCCNC1)NC1CCCc2scnc21 384.2, C-Cl in CCl 349.7; formed H-C in C 438.0, C-Cl in O=C(NC1CCC(Cl)NC1)NC1CCCc2scnc21 350.6; ΔH 733.9 - 788.6 = -54.7 kJ/mol